Calculated conformers (isolated molecules, atoms numbered as in the SMILES, hydrogens last, ±0.4 kJ/mol)

C#Cc1ccc(NC(=O)N[C@@]23C[C@@H]([Si](C)(C)C)CC[C@H]2S3)nn1

conformer	shape	relative energy (kJ/mol)
1	C5-C6-N7-C8 175°; C6-N7-C8-O9 -176°; N7-C8-N10-C11 178°; C8-N10-C11-C12 67°; C12-C13-Si14-C15 62°; hydrogen bond N10-H···N22 1.89 Å	0.0
2	C5-C6-N7-C8 174°; C6-N7-C8-O9 -175°; N7-C8-N10-C11 179°; C8-N10-C11-C12 67°; C12-C13-Si14-C15 61°; hydrogen bond N10-H···N22 1.89 Å	0.0
3	C5-C6-N7-C8 173°; C6-N7-C8-O9 -173°; N7-C8-N10-C11 179°; C8-N10-C11-C12 67°; C12-C13-Si14-C15 -178°; hydrogen bond N10-H···N22 1.89 Å	0.0

C#Cc1ccc(NC(=O)N[C@@]23C[C@H]([Si](C)(C)C)CC[C@@H]2S3)nn1

conformer	shape	relative energy (kJ/mol)
1	C5-C6-N7-C8 179°; C6-N7-C8-O9 -180°; N7-C8-N10-C11 -180°; C8-N10-C11-C12 -71°; C12-C13-Si14-C15 -70°; hydrogen bond N10-H···N22 1.94 Å	0.0
2	C5-C6-N7-C8 -5°; C6-N7-C8-O9 -1°; N7-C8-N10-C11 -173°; C8-N10-C11-C12 -75°; C12-C13-Si14-C15 -70°	4.6
3	C5-C6-N7-C8 7°; C6-N7-C8-O9 3°; N7-C8-N10-C11 -2°; C8-N10-C11-C12 67°; C12-C13-Si14-C15 50°	7.6
4	C5-C6-N7-C8 8°; C6-N7-C8-O9 2°; N7-C8-N10-C11 170°; C8-N10-C11-C12 64°; C12-C13-Si14-C15 -71°	8.9

C#Cc1ccc(NN)c(C#C)c1

conformer	shape	relative energy (kJ/mol)
1	C5-C6-N7-N8 22°; C6-N7-N8-H17 -80°	0.0
2	C5-C6-N7-N8 22°; C6-N7-N8-H17 -145°	1.7
3	C5-C6-N7-N8 -136°; C6-N7-N8-H17 -85°	12.2
4	C5-C6-N7-N8 -130°; C6-N7-N8-H17 98°	26.2

Cc1ccc([C@@H]2CCC=C2F)cc1

conformer	shape	relative energy (kJ/mol)
1	C4-C5-C6-C7 70°	0.0
2	C4-C5-C6-C7 -110°	0.4